Conformers, calculated (gas phase, atoms numbered as in the SMILES, hydrogens last, ±0.004 eV)

**C(/COC1CCCCC1)=N\c1cnccn1**

conformer,shape,relative energy (eV)
1,N10-C1-C2-O3 143°; C1-C2-O3-C4 169°; C2-O3-C4-C5 -168°; C1-N10-C11-C12 153°; O3 on C4 equatorial,0.000
2,N10-C1-C2-O3 131°; C1-C2-O3-C4 -77°; C2-O3-C4-C5 -81°; C1-N10-C11-C12 151°; O3 on C4 equatorial,0.000
3,N10-C1-C2-O3 -135°; C1-C2-O3-C4 72°; C2-O3-C4-C5 -160°; C1-N10-C11-C12 176°; O3 on C4 equatorial,0.006
4,N10-C1-C2-O3 4°; C1-C2-O3-C4 -76°; C2-O3-C4-C5 151°; C1-N10-C11-C12 158°; O3 on C4 equatorial,0.023
5,N10-C1-C2-O3 120°; C1-C2-O3-C4 -68°; C2-O3-C4-C5 104°; C1-N10-C11-C12 152°; O3 on C4 equatorial,0.023

**COCCC[C@@H](Br)NC(C)=O**

conformer,shape,relative energy (eV)
1,C1-O2-C3-C4 176°; O2-C3-C4-C5 -59°; C3-C4-C5-C6 111°; C4-C5-C6-Br7 -177°; C5-C6-N8-C9 152°; hydrogen bond N8-H···O2 2.02 Å,0.000
2,C1-O2-C3-C4 -176°; O2-C3-C4-C5 77°; C3-C4-C5-C6 -84°; C4-C5-C6-Br7 -63°; C5-C6-N8-C9 159°; hydrogen bond N8-H···O2 1.83 Å,0.026
3,C1-O2-C3-C4 178°; O2-C3-C4-C5 -65°; C3-C4-C5-C6 176°; C4-C5-C6-Br7 171°; C5-C6-N8-C9 153°,0.030
4,C1-O2-C3-C4 -179°; O2-C3-C4-C5 -61°; C3-C4-C5-C6 174°; C4-C5-C6-Br7 62°; C5-C6-N8-C9 163°,0.072
5,C1-O2-C3-C4 179°; O2-C3-C4-C5 62°; C3-C4-C5-C6 -177°; C4-C5-C6-Br7 172°; C5-C6-N8-C9 162°,0.079

**CN(C)CO[C@@H]1C[C@@H](OC(F)(F)F)Oc2cc(S(N)(=O)=O)oc21**

conformer,shape,relative energy (eV)
1,C1-N2-C4-O5 66°; N2-C4-O5-C6 -165°; C4-O5-C6-C7 -160°; C7-C8-O9-C10 -176°; C8-O9-C10-F11 -81°,0.000
2,C1-N2-C4-O5 65°; N2-C4-O5-C6 178°; C4-O5-C6-C7 -174°; C7-C8-O9-C10 -148°; C8-O9-C10-F11 64°,0.014
3,C1-N2-C4-O5 -166°; N2-C4-O5-C6 69°; C4-O5-C6-C7 -159°; C7-C8-O9-C10 -152°; C8-O9-C10-F11 62°,0.022
4,C1-N2-C4-O5 171°; N2-C4-O5-C6 -66°; C4-O5-C6-C7 -96°; C7-C8-O9-C10 -148°; C8-O9-C10-F11 -55°,0.042
5,C1-N2-C4-O5 169°; N2-C4-O5-C6 -77°; C4-O5-C6-C7 81°; C7-C8-O9-C10 -143°; C8-O9-C10-F11 65°,0.046

**CN(C)CO[C@@H]1C[C@H](OC(F)(F)F)Oc2cc(S(N)(=O)=O)oc21**

conformer,shape,relative energy (eV)
1,C1-N2-C4-O5 -163°; N2-C4-O5-C6 57°; C4-O5-C6-C7 171°; C7-C8-O9-C10 176°; C8-O9-C10-F11 -41°,0.000
2,C1-N2-C4-O5 63°; N2-C4-O5-C6 172°; C4-O5-C6-C7 -84°; C7-C8-O9-C10 174°; C8-O9-C10-F11 -43°,0.071
3,C1-N2-C4-O5 70°; N2-C4-O5-C6 68°; C4-O5-C6-C7 -158°; C7-C8-O9-C10 148°; C8-O9-C10-F11 176°,0.094
4,C1-N2-C4-O5 -167°; N2-C4-O5-C6 67°; C4-O5-C6-C7 -161°; C7-C8-O9-C10 148°; C8-O9-C10-F11 -65°,0.104
5,C1-N2-C4-O5 -165°; N2-C4-O5-C6 67°; C4-O5-C6-C7 -161°; C7-C8-O9-C10 148°; C8-O9-C10-F11 -64°,0.160

**CN(c1cccnc1)[C@@H]1CC[C@@H](C#CNO)[C@@]2(C#N)CCC[C@H]12**

conformer,shape,relative energy (eV)
1,C1-N2-C3-C4 -15°; C1-N2-C9-C10 43°; C14-N15-O16-H38 117°,0.000
2,C1-N2-C3-C4 -12°; C1-N2-C9-C10 37°; C14-N15-O16-H38 116°,0.007
3,C1-N2-C3-C4 -11°; C1-N2-C9-C10 36°; C14-N15-O16-H38 -117°,0.008
4,C1-N2-C3-C4 -12°; C1-N2-C9-C10 38°; C14-N15-O16-H38 -117°,0.010
5,C1-N2-C3-C4 166°; C1-N2-C9-C10 40°; C14-N15-O16-H38 119°,0.019

**CN(c1cccnc1)[C@@H]1CC[C@@H](C#CNO)[C@]2(C#N)CCC[C@@H]12**

conformer,shape,relative energy (eV)
1,C1-N2-C3-C4 -174°; C1-N2-C9-C10 71°; C14-N15-O16-H38 117°; N2 on C9 equatorial; C13 on C12 equatorial; C18 on C17 axial; C20 on C17 equatorial; C22 on C23 equatorial,0.000
2,C1-N2-C3-C4 -174°; C1-N2-C9-C10 72°; C14-N15-O16-H38 112°; N2 on C9 equatorial; C13 on C12 equatorial; C18 on C17 axial; C20 on C17 equatorial; C22 on C23 equatorial,0.011
3,C1-N2-C3-C4 174°; C1-N2-C9-C10 60°; C14-N15-O16-H38 112°; N2 on C9 equatorial; C13 on C12 equatorial; C18 on C17 axial; C20 on C17 equatorial; C22 on C23 equatorial,0.014
4,C1-N2-C3-C4 -175°; C1-N2-C9-C10 72°; C14-N15-O16-H38 -115°; N2 on C9 equatorial; C13 on C12 equatorial; C18 on C17 axial; C20 on C17 equatorial; C22 on C23 equatorial,0.015
5,C1-N2-C3-C4 173°; C1-N2-C9-C10 58°; C14-N15-O16-H38 -118°; N2 on C9 equatorial; C13 on C12 equatorial; C18 on C17 axial; C20 on C17 equatorial; C22 on C23 equatorial,0.015